Computed reaction energies (gas phase, 298.15 K, ±2 to 5 kJ/mol)

reaction: reaction enthalpy (kJ/mol), ΔG (kJ/mol)
- CC(C)(C)CNC(=O)c1cccc(S)c1 + O -> CC(C)(C)CN + O=C(O)c1cccc(S)c1: 29, 20
- CC(C)(C)CNC(=O)c1cccc(S)c1 + O[N+](=O)[O-] -> CC(C)(C)CNC(=O)c1cccc(S)c1[N+](=O)[O-] + O: -103, -95
- CC(C)(C)CNC(=O)c1cccc(S)c1 + C -> CC + CC(C)CNC(=O)c1cccc(S)c1: 23, 16
- CC(C)(C)CNC(=O)c1cccc(S)c1 + C -> CC(C)C + CCNC(=O)c1cccc(S)c1: 24, 14
- NCNC(=O)CS + C -> CCS + NCNC=O: 37, 28
- NCNC(=O)CS + ClCl -> NC(Cl)NC(=O)CS + Cl: -130, -128
- NCNC(=O)CS + O -> NCN + O=C(O)CS: 38, 33
- OB(O)c1ncc[nH]1 + ClCl -> OB(O)c1nc(Cl)c[nH]1 + Cl: -87, -86
- OB(O)c1ncc[nH]1 + ClCl -> OB(O)c1ncc(Cl)[nH]1 + Cl: -108, -107
- OB(O)c1ncc[nH]1 + O[N+](=O)[O-] -> O=[N+]([O-])c1c[nH]c(B(O)O)n1 + O: -89, -85
- OB(O)c1ncc[nH]1 + O[N+](=O)[O-] -> O=[N+]([O-])c1cnc(B(O)O)[nH]1 + O: -114, -108
- C1=CCC(c2cccs2)CC1 + Cl -> ClC1CCC(c2cccs2)CC1: -69, -22
- C1=CCC(c2cccs2)CC1 + [H][H] -> c1csc(C2CCCCC2)c1: -118, -80
- C1=CCC(c2cccs2)CC1 + O[N+](=O)[O-] -> O=[N+]([O-])c1csc(C2CC=CCC2)c1 + O: -124, -118
- C1=CCC(c2cccs2)CC1 + ClCl -> Clc1csc(C2CC=CCC2)c1 + Cl: -117, -115
- C=CC1CCN(N)C1 + Cl -> NN1CCC(CCCl)C1: -63, -17
- C=CC1CCN(N)C1 + Br -> CC(Br)C1CCN(N)C1: -83, -35
- C=CC1CCN(N)C1 + C=CC=C -> NN1CCC(C2CC=CCC2)C1: -166, -103
- C=CC1CCN(N)C1 + [H][H] -> CCC1CCN(N)C1: -126, -89
- CN(c1ccccc1)C(C=O)NCC1CCc2[nH]cnc21 + ClCl -> CN(c1ccccc1)C(C=O)NC(Cl)C1CCc2[nH]cnc21 + Cl: -140, -137
- CN(c1ccccc1)C(C=O)NCC1CCc2[nH]cnc21 + C -> C=O + CC(NCC1CCc2[nH]cnc21)N(C)c1ccccc1: 44, 40
- CN(c1ccccc1)C(C=O)NCC1CCc2[nH]cnc21 + ClCl -> CN(c1ccccc1Cl)C(C=O)NCC1CCc2[nH]cnc21 + Cl: -115, -109
- CN(c1ccccc1)C(C=O)NCC1CCc2[nH]cnc21 + C#N -> CN(c1ccccc1)C(NCC1CCc2[nH]cnc21)C(O)C#N: -68, -19